## Calculated heats of reaction (isolated molecules, 298.15 K, machine-learned potential, ±0.02 eV)

reaction	reaction enthalpy (eV)
CC(=O)NCN=C=S + water (O) ⇌ acetic acid (CC(=O)O) + NCN=C=S	0.086
CC(=O)NCN=C=S + methane (C) ⇌ ethane (CC) + O=CNCN=C=S	0.445
CC(=O)NCN=C=S + chlorine (ClCl) ⇌ CC(=O)NC(Cl)N=C=S + hydrogen chloride (Cl)	-1.247
CC(=O)NCN=C=S + chlorine (ClCl) ⇌ O=C(CCl)NCN=C=S + hydrogen chloride (Cl)	-1.144
CC(C)CN=C=S + methane (C) ⇌ ethane (CC) + CCCN=C=S	0.199
CC(C)CN=C=S + chlorine (ClCl) ⇌ CC(CCl)CN=C=S + hydrogen chloride (Cl)	-1.235
CC(C)CN=C=S + chlorine (ClCl) ⇌ CC(C)C(Cl)N=C=S + hydrogen chloride (Cl)	-1.261
CC(C)CN=C=S + methane (C) ⇌ propane (CCC) + CCN=C=S	0.217